Tautomeric equilibria (computed, isolated molecules, 298.15 K, from a machine-learned potential, ±0.5 kcal/mol):

tautomer A: tautomer B; ΔH (A to B) (kcal/mol); ΔG (A to B) (kcal/mol); B at equilibrium (%)
CCc1ccc(C(=O)OC)cc1: CC=C1C=CC(C(=O)OC)C=C1; 30.3; 30.1; <1
CCc1ccc(C(=O)OC)cc1: CC=c1ccc(=C(O)OC)cc1; 44.9; 44.1; <1
CCc1ccc(C(N)=O)cc1: CCc1ccc(C(=N)O)cc1; 11.3; 11.5; <1
CCc1ccc(C(N)=O)cc1: CC=c1ccc(=C(N)O)cc1; 38.8; 38.3; <1
CCc1ccc(C(N)=O)cc1: CC=C1C=CC(C(N)=O)C=C1; 27.6; 27.3; <1
CCc1ccc(C(N)=O)cc1: CC=C1C=CC(C(=N)O)C=C1; 40.4; 40.3; <1
CCc1ccc(C=O)cc1: CC=C1C=CC(C=O)C=C1; 30.7; 30.0; <1
CCc1ccc(C=O)cc1: CC=c1ccc(=CO)cc1; 27.1; 26.9; <1